Bond lengths and angles of CCCC(=O)OOC (calculated, gas phase, atoms numbered as in the SMILES, hydrogens last)

bond	length (Å)
C1-C2	1.522
C2-C3	1.523
C3-C4	1.508
C4=O5	1.195
C4-O6	1.368
O6-O7	1.441
O7-C8	1.419
C1-H9	1.090
C1-H10	1.088
C1-H11	1.090
C2-H12	1.090
C2-H13	1.089
C3-H14	1.092
C3-H15	1.089
C8-H16	1.088
C8-H17	1.089
C8-H18	1.087

angle	value (degrees)
C1-C2-C3	112.3
C2-C3-C4	111.5
C3-C4-O5	126.7
C3-C4-O6	108.7
O5-C4-O6	124.6
C4-O6-O7	110.9
O6-O7-C8	106.5